Relaxed molecules, calculated positions (Å). Atoms in no particular order

atom x y z
H1 1.21 0.73 1.10
H2 -1.67 -1.67 0.74
H3 -0.30 -1.46 -1.29
H4 -0.56 2.36 1.77
H5 -0.52 -0.21 -2.53
H6 -2.24 1.83 1.88
C7 0.74 1.66 -1.24
C8 -0.63 -0.18 2.79
N9 0.46 0.40 -0.81
C10 -0.87 0.25 1.35
C11 -1.95 -0.62 0.73
H12 2.78 -0.91 -0.99
C13 -1.31 1.71 1.32
C14 0.17 -0.62 -1.80
H15 -1.54 -0.07 3.38
H16 0.82 -0.94 0.71
H17 -2.88 -0.52 1.29
H18 3.12 -2.13 -1.99
C19 1.43 -1.11 -2.50
C20 0.47 0.09 0.61
H21 -1.49 2.05 0.30
H22 -0.32 -1.22 2.85
H23 -2.15 -0.33 -0.30
H24 1.14 -1.91 -3.18
H25 0.14 0.43 3.27
H26 1.00 2.34 -0.42
N27 2.36 -1.67 -1.52
H28 1.85 -0.30 -3.09
O29 0.73 2.01 -2.41

SMILES: CC(C)(C)CN(C=O)CCN

atom x y z
O1 1.84 -0.22 2.33
C2 -1.14 -0.09 -2.03
F3 -3.67 1.05 -2.12
H4 2.88 -0.22 0.12
C5 -2.65 1.90 -1.94
H6 2.79 -1.17 -1.36
H7 1.41 1.62 0.30
C8 2.23 -0.86 -0.48
O9 0.98 -2.04 1.30
O10 2.47 -3.18 0.10
H11 0.45 0.57 3.72
H12 -0.67 2.79 -0.32
C13 0.97 -0.13 -0.85
C14 -1.39 1.18 -1.54
F15 -3.02 2.80 -1.03
C16 -0.40 -0.90 2.83
H17 -1.86 -0.58 -2.68
H18 -1.15 -0.73 2.06
C19 0.70 1.15 -0.36
C20 0.04 -0.74 -1.69
O21 -0.40 0.13 3.78
F22 -2.48 2.55 -3.10
C23 -0.47 1.81 -0.70
H24 -0.61 -1.86 3.30
C25 1.98 -2.12 0.31
C26 0.93 -0.99 2.14
H27 0.23 -1.74 -2.07

SMILES: O=C(CO)OC(=O)Cc1ccc(C(F)(F)F)cc1